# Computed conformers (isolated molecules, atoms numbered as in the SMILES, hydrogens last, ±0.1 kcal/mol)

## NC/C(=N\O)C(F)(F)F

conformer: shape | ΔE (kcal/mol)
1: H10-N1-C2-C3 -57°; N1-C2-C3-N4 72°; C3-N4-O5-H14 178°; C2-C3-C6-F7 -63° | 0.00
2: H10-N1-C2-C3 172°; N1-C2-C3-N4 70°; C3-N4-O5-H14 179°; C2-C3-C6-F7 57° | 1.27
3: H10-N1-C2-C3 -170°; N1-C2-C3-N4 90°; C3-N4-O5-H14 180°; C2-C3-C6-F7 172° | 2.32

14
NC/C(=N\O)C(F)(F)F conformer 1, 0.00 kcal/mol
N 0.0200 -1.7324 -0.9422
C -0.0069 -0.2811 -1.0741
C 0.0449 0.4595 0.2383
N 1.0600 0.5670 1.0021
O 2.1626 -0.0795 0.4481
C -1.2171 1.1026 0.7421
F -1.6262 2.0499 -0.1129
F -1.1031 1.6535 1.9381
F -2.1971 0.1854 0.8002
H 0.8489 -2.0123 -0.4354
H -0.7802 -2.0513 -0.4125
H 0.8488 0.0289 -1.6703
H -0.9071 0.0072 -1.6122
H 2.8526 0.1025 1.0907

14
NC/C(=N\O)C(F)(F)F conformer 2, 1.27 kcal/mol
N -1.2055 1.2451 0.7137
C 0.1841 0.9140 0.4118
C 0.2560 -0.4519 -0.2097
N -0.1495 -0.7625 -1.3764
O -0.6853 0.3487 -2.0252
C 0.8597 -1.5729 0.5910
F 0.2078 -1.7200 1.7481
F 2.1330 -1.2748 0.8970
F 0.8555 -2.7375 -0.0362
H -1.2437 2.1019 1.2478
H -1.7104 1.4032 -0.1476
H 0.6754 1.6121 -0.2732
H 0.7479 0.9043 1.3418
H -0.9251 -0.0097 -2.8830

14
NC/C(=N\O)C(F)(F)F conformer 3, 2.32 kcal/mol
N 0.0842 -1.8734 -0.0264
C 0.5605 -0.6175 -0.6063
C 0.0026 0.5429 0.1676
N 0.5231 1.1207 1.1768
O 1.7412 0.5602 1.5207
C -1.3172 1.1071 -0.2834
F -1.8266 2.0097 0.5351
F -2.2149 0.1143 -0.4162
F -1.1919 1.6708 -1.4942
H 0.5857 -2.6490 -0.4359
H -0.8956 -2.0073 -0.2363
H 0.3014 -0.4838 -1.6610
H 1.6429 -0.5858 -0.5167
H 2.0045 1.0909 2.2762

## NNc1n[nH]c([C@@H](O)[C@H]2CCNC[C@H](C#Cc3ncns3)C2)n1

1: H24-N1-N2-C3 -80°; N1-N2-C3-N4 22°; N5-C6-C7-O8 33°; C6-C7-O8-H29 65°; C6-C7-C9-C10 174°; hydrogen bond N2-H···N18 2.13 Å | 0.00
2: H24-N1-N2-C3 85°; N1-N2-C3-N4 -19°; N5-C6-C7-O8 114°; C6-C7-O8-H29 50°; C6-C7-C9-C10 53° | 1.25
3: H24-N1-N2-C3 -84°; N1-N2-C3-N4 18°; N5-C6-C7-O8 153°; C6-C7-O8-H29 18°; C6-C7-C9-C10 -55°; hydrogen bond O8-H···N23 2.16 Å | 1.70
4: H24-N1-N2-C3 29°; N1-N2-C3-N4 -157°; N5-C6-C7-O8 -24°; C6-C7-O8-H29 -76°; C6-C7-C9-C10 61° | 1.84
5: H24-N1-N2-C3 28°; N1-N2-C3-N4 18°; N5-C6-C7-O8 123°; C6-C7-O8-H29 46°; C6-C7-C9-C10 53° | 2.36

## COc1cc(C)cc(S(N)(=O)=O)c1

1: C1-O2-C3-C4 -179°; C7-C8-S9-N10 -93°; C8-S9-N10-H22 -120° | 0.00
2: C1-O2-C3-C4 179°; C7-C8-S9-N10 87°; C8-S9-N10-H22 -116° | 0.02
3: C1-O2-C3-C4 1°; C7-C8-S9-N10 92°; C8-S9-N10-H22 -65° | 0.52
4: C1-O2-C3-C4 1°; C7-C8-S9-N10 -84°; C8-S9-N10-H22 121° | 0.64
5: C1-O2-C3-C4 -1°; C7-C8-S9-N10 -85°; C8-S9-N10-H22 121° | 0.64

## O=CN(COC(F)(F)F)C[C@@H]1CO1

1: O1-C2-N3-C4 -178°; C2-N3-C4-O5 97°; N3-C4-O5-C6 159°; C4-O5-C6-F7 176°; C2-N3-C10-C11 104° | 0.00
2: O1-C2-N3-C4 -178°; C2-N3-C4-O5 97°; N3-C4-O5-C6 133°; C4-O5-C6-F7 58°; C2-N3-C10-C11 102° | 0.06
3: O1-C2-N3-C4 176°; C2-N3-C4-O5 -88°; N3-C4-O5-C6 -174°; C4-O5-C6-F7 -61°; C2-N3-C10-C11 120° | 1.00
4: O1-C2-N3-C4 -174°; C2-N3-C4-O5 103°; N3-C4-O5-C6 -83°; C4-O5-C6-F7 62°; C2-N3-C10-C11 -81° | 1.23
5: O1-C2-N3-C4 175°; C2-N3-C4-O5 -97°; N3-C4-O5-C6 -174°; C4-O5-C6-F7 -179°; C2-N3-C10-C11 84° | 1.32